## Conformers, calculated (isolated molecules, atoms numbered as in the SMILES, hydrogens last, ±0.4 kJ/mol)

### N[C@@]1(C(F)(F)F)CCCC[C@@H]1/C=N/O

| conformer | shape | relative energy (kJ/mol) |
| --- | --- | --- |
| 1 | H15-N1-C2-C3 58°; N1-C2-C3-F4 -64°; C10-C11-C12-N13 111°; C12-N13-O14-H27 -178°; N1 on C2 axial; C3 on C2 equatorial; C12 on C11 axial | 0.0 |
| 2 | H15-N1-C2-C3 66°; N1-C2-C3-F4 -175°; C10-C11-C12-N13 130°; C12-N13-O14-H27 179°; N1 on C2 equatorial; C3 on C2 axial; C12 on C11 equatorial | 2.0 |
| 3 | H15-N1-C2-C3 58°; N1-C2-C3-F4 -68°; C10-C11-C12-N13 -7°; C12-N13-O14-H27 -180°; N1 on C2 axial; C3 on C2 equatorial; C12 on C11 axial | 3.7 |
| 4 | H15-N1-C2-C3 75°; N1-C2-C3-F4 -51°; C10-C11-C12-N13 130°; C12-N13-O14-H27 179°; N1 on C2 equatorial; C3 on C2 axial; C12 on C11 equatorial | 5.8 |

### N[C@@]1(C(F)(F)F)CCCC[C@H]1/C=N/O

| conformer | shape | relative energy (kJ/mol) |
| --- | --- | --- |
| 1 | H15-N1-C2-C3 52°; N1-C2-C3-F4 65°; C10-C11-C12-N13 -113°; C12-N13-O14-H27 178°; N1 on C2 axial; C3 on C2 equatorial; C12 on C11 equatorial | 0.0 |
| 2 | H15-N1-C2-C3 -56°; N1-C2-C3-F4 -179°; C10-C11-C12-N13 87°; C12-N13-O14-H27 -178°; N1 on C2 axial; C3 on C2 equatorial; C12 on C11 equatorial; hydrogen bond N1-H···N13 2.17 Å | 4.2 |
| 3 | H15-N1-C2-C3 80°; N1-C2-C3-F4 -172°; C10-C11-C12-N13 31°; C12-N13-O14-H27 179°; N1 on C2 axial; C3 on C2 equatorial; C12 on C11 equatorial | 4.8 |
| 4 | H15-N1-C2-C3 -178°; N1-C2-C3-F4 62°; C10-C11-C12-N13 -102°; C12-N13-O14-H27 178°; N1 on C2 axial; C3 on C2 equatorial; C12 on C11 equatorial | 8.7 |